## Enthalpies of homolysis (calculated, isolated molecules, 298.15 K, some bonds left out, ±2 kJ/mol)

### COC(O)CS(C)(=O)=O

bond  radicals formed                              enthalpy of homolysis (kJ/mol)
O-H   COC([O])CS(C)(=O)=O + hydrogen atom ([H])    457
C-H   [CH2]S(=O)(=O)CC(O)OC + hydrogen atom ([H])  438
C-H   COC(O)[CH]S(C)(=O)=O + hydrogen atom ([H])   433
C-O   CO[CH]CS(C)(=O)=O + hydroxyl radical ([OH])  415
C-H   [CH2]OC(O)CS(C)(=O)=O + hydrogen atom ([H])  409
C-H   CO[C](O)CS(C)(=O)=O + hydrogen atom ([H])    398
C-C   CO[CH]O + [CH2]S(C)(=O)=O                    396
C-O   methoxy radical (C[O]) + CS(=O)(=O)C[CH]O    371
C-O   methyl radical ([CH3]) + CS(=O)(=O)CC([O])O  365
C-S   [CH2]C(O)OC + C[S](=O)=O                     316
C-S   COC(O)C[S](=O)=O + methyl radical ([CH3])    306

### COC(O)CSC

bond  radicals formed                      enthalpy of homolysis (kJ/mol)
O-H   COC([O])CSC + hydrogen atom ([H])    453
C-O   CO[CH]CSC + hydroxyl radical ([OH])  417
C-H   [CH2]OC(O)CSC + hydrogen atom ([H])  406
C-H   COC(O)[CH]SC + hydrogen atom ([H])   406
C-H   CO[C](O)CSC + hydrogen atom ([H])    401
C-H   [CH2]SCC(O)OC + hydrogen atom ([H])  398
C-O   methoxy radical (C[O]) + CSC[CH]O    375
C-O   methyl radical ([CH3]) + CSCC([O])O  354
C-C   CO[CH]O + [CH2]SC                    350
C-S   [CH2]C(O)OC + C[S]                   318
C-S   COC(O)C[S] + methyl radical ([CH3])  311

### COC(O)Cc1ccc(C(F)(F)F)cc1

bond  radicals formed                                      enthalpy of homolysis (kJ/mol)
C-F   COC(O)Cc1ccc([C](F)F)cc1 + fluorine atom ([F])       503
C-H   COC(O)Cc1c[c]c(C(F)(F)F)cc1 + hydrogen atom ([H])    477
C-H   COC(O)Cc1[c]cc(C(F)(F)F)cc1 + hydrogen atom ([H])    476
C-C   COC(O)Cc1cc[c]cc1 + F[C](F)F                         464
O-H   COC([O])Cc1ccc(C(F)(F)F)cc1 + hydrogen atom ([H])    448
C-C   [CH2]C(O)OC + FC(F)(F)c1cc[c]cc1                     441
C-O   CO[CH]Cc1ccc(C(F)(F)F)cc1 + hydroxyl radical ([OH])  417
C-H   CO[C](O)Cc1ccc(C(F)(F)F)cc1 + hydrogen atom ([H])    410
C-H   [CH2]OC(O)Cc1ccc(C(F)(F)F)cc1 + hydrogen atom ([H])  407
C-O   methoxy radical (C[O]) + O[CH]Cc1ccc(C(F)(F)F)cc1    382
C-H   COC(O)[CH]c1ccc(C(F)(F)F)cc1 + hydrogen atom ([H])   379
C-O   methyl radical ([CH3]) + [O]C(O)Cc1ccc(C(F)(F)F)cc1  354
C-C   CO[CH]O + [CH2]c1ccc(C(F)(F)F)cc1                    327

### COC(O)Cc1ccc(Cl)cc1

bond  radicals formed                                enthalpy of homolysis (kJ/mol)
C-H   COC(O)Cc1c[c]c(Cl)cc1 + hydrogen atom ([H])    478
C-H   COC(O)Cc1[c]cc(Cl)cc1 + hydrogen atom ([H])    472
O-H   COC([O])Cc1ccc(Cl)cc1 + hydrogen atom ([H])    447
C-C   [CH2]C(O)OC + Clc1cc[c]cc1                     442
C-O   CO[CH]Cc1ccc(Cl)cc1 + hydroxyl radical ([OH])  418
C-H   CO[C](O)Cc1ccc(Cl)cc1 + hydrogen atom ([H])    410
C-H   [CH2]OC(O)Cc1ccc(Cl)cc1 + hydrogen atom ([H])  406
C-Cl  COC(O)Cc1cc[c]cc1 + chlorine atom ([Cl])       406
C-O   methoxy radical (C[O]) + O[CH]Cc1ccc(Cl)cc1    382
C-H   COC(O)[CH]c1ccc(Cl)cc1 + hydrogen atom ([H])   377
C-O   methyl radical ([CH3]) + [O]C(O)Cc1ccc(Cl)cc1  354
C-C   CO[CH]O + [CH2]c1ccc(Cl)cc1                    326

### COC(O)Cc1ccco1

bond  radicals formed                           enthalpy of homolysis (kJ/mol)
C-H   COC(O)Cc1[c]cco1 + hydrogen atom ([H])    503
C-H   COC(O)Cc1cc[c]o1 + hydrogen atom ([H])    502
C-H   COC(O)Cc1c[c]co1 + hydrogen atom ([H])    502
C-C   [CH2]C(O)OC + [c]1ccco1                   476
O-H   COC([O])Cc1ccco1 + hydrogen atom ([H])    446
C-O   CO[CH]Cc1ccco1 + hydroxyl radical ([OH])  419
C-H   CO[C](O)Cc1ccco1 + hydrogen atom ([H])    408
C-H   [CH2]OC(O)Cc1ccco1 + hydrogen atom ([H])  406
C-O   methoxy radical (C[O]) + O[CH]Cc1ccco1    379
C-H   COC(O)[CH]c1ccco1 + hydrogen atom ([H])   372
C-O   methyl radical ([CH3]) + [O]C(O)Cc1ccco1  353
C-C   CO[CH]O + [CH2]c1ccco1                    312

### COCC(O)(CC(C)C)OC

bond  radicals formed                                enthalpy of homolysis (kJ/mol)
O-H   COCC([O])(CC(C)C)OC + hydrogen atom ([H])      427
C-H   [CH2]C(C)CC(O)(COC)OC + hydrogen atom ([H])    426
C-O   COC[C](CC(C)C)OC + hydroxyl radical ([OH])     411
C-H   COCC(O)([CH]C(C)C)OC + hydrogen atom ([H])     407
C-H   [CH2]OCC(O)(CC(C)C)OC + hydrogen atom ([H])    405
C-H   CO[CH]C(O)(CC(C)C)OC + hydrogen atom ([H])     403
C-H   [CH2]OC(O)(COC)CC(C)C + hydrogen atom ([H])    401
C-H   COCC(O)(C[C](C)C)OC + hydrogen atom ([H])      399
C-O   methoxy radical (C[O]) + [CH2]C(O)(CC(C)C)OC   362
C-C   [CH2]C(O)(COC)OC + isopropyl radical (C[CH]C)  362
C-C   C[CH]CC(O)(COC)OC + methyl radical ([CH3])     361
C-O   COC[C](O)CC(C)C + methoxy radical (C[O])       361
C-C   COC[C](O)OC + [CH2]C(C)C                       356
C-C   [CH2]OC + CO[C](O)CC(C)C                       351
C-O   methyl radical ([CH3]) + COC(O)(C[O])CC(C)C    342
C-O   COCC([O])(O)CC(C)C + methyl radical ([CH3])    339

### COCC(O)(Cc1ccc(C(F)(F)F)cc1)OC

bond  radicals formed                                            enthalpy of homolysis (kJ/mol)
C-F   COCC(O)(Cc1ccc([C](F)F)cc1)OC + fluorine atom ([F])        501
C-H   COCC(O)(Cc1c[c]c(C(F)(F)F)cc1)OC + hydrogen atom ([H])     477
C-H   COCC(O)(Cc1[c]cc(C(F)(F)F)cc1)OC + hydrogen atom ([H])     474
C-C   COCC(O)(Cc1cc[c]cc1)OC + F[C](F)F                          464
O-H   COCC([O])(Cc1ccc(C(F)(F)F)cc1)OC + hydrogen atom ([H])     439
C-C   [CH2]C(O)(COC)OC + FC(F)(F)c1cc[c]cc1                      437
C-O   COC[C](Cc1ccc(C(F)(F)F)cc1)OC + hydroxyl radical ([OH])    417
C-H   [CH2]OC(O)(COC)Cc1ccc(C(F)(F)F)cc1 + hydrogen atom ([H])   405
C-H   [CH2]OCC(O)(Cc1ccc(C(F)(F)F)cc1)OC + hydrogen atom ([H])   404
C-H   CO[CH]C(O)(Cc1ccc(C(F)(F)F)cc1)OC + hydrogen atom ([H])    399
C-H   COCC(O)([CH]c1ccc(C(F)(F)F)cc1)OC + hydrogen atom ([H])    377
C-O   COC[C](O)Cc1ccc(C(F)(F)F)cc1 + methoxy radical (C[O])      368
C-O   methoxy radical (C[O]) + [CH2]C(O)(Cc1ccc(C(F)(F)F)cc1)OC  360
C-C   [CH2]OC + CO[C](O)Cc1ccc(C(F)(F)F)cc1                      359
C-O   methyl radical ([CH3]) + COC(O)(C[O])Cc1ccc(C(F)(F)F)cc1   349
C-O   COCC([O])(O)Cc1ccc(C(F)(F)F)cc1 + methyl radical ([CH3])   343
C-C   COC[C](O)OC + [CH2]c1ccc(C(F)(F)F)cc1                      316

### COCC(O)(OC)OC

bond  radicals formed                           enthalpy of homolysis (kJ/mol)
C-O   COC[C](OC)OC + hydroxyl radical ([OH])    430
C-H   [CH2]OCC(O)(OC)OC + hydrogen atom ([H])   404
C-H   [CH2]OC(O)(COC)OC + hydrogen atom ([H])   404
C-H   CO[CH]C(O)(OC)OC + hydrogen atom ([H])    403
C-O   COC[C](O)OC + methoxy radical (C[O])      382
C-O   methoxy radical (C[O]) + [CH2]C(O)(OC)OC  363
C-O   COCC([O])(O)OC + methyl radical ([CH3])   358
C-C   [CH2]OC + CO[C](O)OC                      358
C-O   methyl radical ([CH3]) + COC(O)(C[O])OC   350